**Conformers (calculated, gas phase, atoms numbered as in the SMILES, hydrogens last, ±0.1 kcal/mol)**

C#C[C@@]1(NC)C[C@@H]([N+](=O)[O-])[C@]1(NN)OCCCl:

conformer: shape, relative energy (kcal/mol)
1: C2-C3-N4-C5 53°; C6-C7-N8-O9 -163°; C7-C11-N12-N13 -79°; C11-N12-N13-H27 -88°; C7-C11-O14-C15 19°, 0.00
2: C2-C3-N4-C5 -49°; C6-C7-N8-O9 -31°; C7-C11-N12-N13 178°; C11-N12-N13-H27 27°; C7-C11-O14-C15 70°; hydrogen bond N12-H···O10 2.26 Å, 0.12
3: C2-C3-N4-C5 -56°; C6-C7-N8-O9 -146°; C7-C11-N12-N13 168°; C11-N12-N13-H27 -87°; C7-C11-O14-C15 73°; hydrogen bond N12-H···O10 2.28 Å, 2.98
4: C2-C3-N4-C5 69°; C6-C7-N8-O9 162°; C7-C11-N12-N13 157°; C11-N12-N13-H27 -37°; C7-C11-O14-C15 97°; hydrogen bond N12-H···O9 2.24 Å, 3.27
5: C2-C3-N4-C5 50°; C6-C7-N8-O9 148°; C7-C11-N12-N13 35°; C11-N12-N13-H27 -110°; C7-C11-O14-C15 53°, 4.62

C#C[C@@]1(NC)C[C@H]([N+](=O)[O-])[C@]1(NN)OCCCl:

1: C2-C3-N4-C5 63°; C6-C7-N8-O9 -22°; C7-C11-N12-N13 -81°; C11-N12-N13-H27 94°; C7-C11-O14-C15 -174°; hydrogen bond N4-H···O9 2.22 Å, 0.00
2: C2-C3-N4-C5 63°; C6-C7-N8-O9 178°; C7-C11-N12-N13 -56°; C11-N12-N13-H27 -90°; C7-C11-O14-C15 175°; hydrogen bond N13-H···O9 2.25 Å, 1.78
3: C2-C3-N4-C5 -54°; C6-C7-N8-O9 147°; C7-C11-N12-N13 -70°; C11-N12-N13-H27 -92°; C7-C11-O14-C15 56°; hydrogen bond N4-H···O10 2.20 Å, 2.47
4: C2-C3-N4-C5 68°; C6-C7-N8-O9 -13°; C7-C11-N12-N13 169°; C11-N12-N13-H27 27°; C7-C11-O14-C15 89°, 2.55
5: C2-C3-N4-C5 68°; C6-C7-N8-O9 -21°; C7-C11-N12-N13 178°; C11-N12-N13-H27 -92°; C7-C11-O14-C15 77°, 3.70

C#C[C@@]1(NC)C[C@H]2[C@@H]3CCCC[C@@H]3CN[C@@]21CN:

1: C2-C3-N4-C5 43°; N15-C16-C17-N18 -51°; C16-C17-N18-H42 163°; C6 on C7 equatorial; C9 on C8 equatorial; C12 on C13 axial; C17 on C16 axial; C3 on C16 equatorial; C7 on C8 axial; C14 on C13 equatorial, 0.00
2: C2-C3-N4-C5 -56°; N15-C16-C17-N18 -53°; C16-C17-N18-H42 166°; C6 on C7 equatorial; C9 on C8 equatorial; C12 on C13 axial; C17 on C16 axial; C3 on C16 equatorial; C7 on C8 axial; C14 on C13 equatorial, 1.65
3: C2-C3-N4-C5 44°; N15-C16-C17-N18 -50°; C16-C17-N18-H42 167°; hydrogen bond N15-H···N18 2.24 Å, 2.56
4: C2-C3-N4-C5 45°; N15-C16-C17-N18 -55°; C16-C17-N18-H42 67°, 3.68
5: C2-C3-N4-C5 85°; N15-C16-C17-N18 -51°; C16-C17-N18-H42 -74°; hydrogen bond N4-H···N15 2.27 Å; hydrogen bond N15-H···N18 2.27 Å, 4.07

C#C[C@@]1(NC)C[C@H]2[C@@H]3CCCC[C@H]3CN[C@@]21CN:

1: C2-C3-N4-C5 -56°; N15-C16-C17-N18 -54°; C16-C17-N18-H42 -77°; C6 on C7 equatorial; C9 on C8 equatorial; C12 on C13 equatorial; C17 on C16 axial; C3 on C16 equatorial; C7 on C8 equatorial; C14 on C13 equatorial, 0.00
2: C2-C3-N4-C5 45°; N15-C16-C17-N18 170°; C16-C17-N18-H42 -166°; C6 on C7 equatorial; C9 on C8 equatorial; C12 on C13 equatorial; C17 on C16 axial; C3 on C16 equatorial; C7 on C8 equatorial; C14 on C13 equatorial, 2.57
3: C2-C3-N4-C5 169°; N15-C16-C17-N18 -53°; C16-C17-N18-H42 -76°; C6 on C7 equatorial; C9 on C8 equatorial; C12 on C13 equatorial; C17 on C16 axial; C3 on C16 equatorial; C7 on C8 equatorial; C14 on C13 equatorial, 4.45

C#CC1(NC)CCC1:

1: C2-C3-N4-C5 54°, 0.00
2: C2-C3-N4-C5 -59°, 0.15
3: C2-C3-N4-C5 65°, 1.11
4: C2-C3-N4-C5 64°, 2.24
5: C2-C3-N4-C5 -174°, 3.58

C#C[C@@]1(N/C=N/O)OC[C@@H](N)[C@H](COc2cc3n[nH]cc3cn2)O1:

1: C2-C3-N4-C5 58°; C3-N4-C5-N6 145°; C5-N6-O7-H28 177°; C9-C10-N11-H32 178°; C10-C12-C13-O14 67°; C2 on C3 axial; N4 on C3 equatorial; N11 on C10 equatorial; C13 on C12 equatorial, 0.00
2: C2-C3-N4-C5 58°; C3-N4-C5-N6 -145°; C5-N6-O7-H28 -179°; C9-C10-N11-H32 -75°; C10-C12-C13-O14 -56°; C2 on C3 axial; N4 on C3 equatorial; N11 on C10 equatorial; C13 on C12 equatorial, 1.45
3: C2-C3-N4-C5 52°; C3-N4-C5-N6 -148°; C5-N6-O7-H28 -180°; C9-C10-N11-H32 180°; C10-C12-C13-O14 167°, 2.83
4: C2-C3-N4-C5 -64°; C3-N4-C5-N6 12°; C5-N6-O7-H28 179°; C9-C10-N11-H32 -166°; C10-C12-C13-O14 83°; C2 on C3 axial; N4 on C3 equatorial; N11 on C10 equatorial; C13 on C12 equatorial; hydrogen bond N11-H···N23 2.26 Å, 2.93
5: C2-C3-N4-C5 -49°; C3-N4-C5-N6 -14°; C5-N6-O7-H28 179°; C9-C10-N11-H32 170°; C10-C12-C13-O14 68°; C2 on C3 axial; N4 on C3 equatorial; N11 on C10 equatorial; C13 on C12 equatorial, 3.38